Conformers of C=Cc1c(C(=O)Nc2cccnc2N)[nH]c(N)c1SC, calculated (gas phase, atoms numbered as in the SMILES, hydrogens last, machine-learned potential, ±0.004 eV)

conformer: shape | energy above the lowest (eV)
1: C1-C2-C3-C4 44°; C3-C4-C5-O6 -180°; C4-C5-N7-C8 175°; C5-N7-C8-C9 -132°; N12-C13-N14-H28 11°; hydrogen bond N14-H···O6 1.94 Å | 0.000
2: C1-C2-C3-C4 51°; C3-C4-C5-O6 -179°; C4-C5-N7-C8 -173°; C5-N7-C8-C9 131°; N12-C13-N14-H28 -142°; hydrogen bond N14-H···O6 1.93 Å | 0.020
3: C1-C2-C3-C4 -47°; C3-C4-C5-O6 -177°; C4-C5-N7-C8 179°; C5-N7-C8-C9 -18°; N12-C13-N14-H28 136° | 0.058
4: C1-C2-C3-C4 -143°; C3-C4-C5-O6 -176°; C4-C5-N7-C8 -176°; C5-N7-C8-C9 17°; N12-C13-N14-H28 -132° | 0.068
5: C1-C2-C3-C4 -46°; C3-C4-C5-O6 -179°; C4-C5-N7-C8 176°; C5-N7-C8-C9 -17°; N12-C13-N14-H28 136° | 0.083